Conformers, computed (gas phase, atoms numbered as in the SMILES, hydrogens last, machine-learned potential, ±0.1 kcal/mol)

NNc1cccc(C(=O)Oc2ccc(NO)cc2)c1

| conformer | shape | ΔE (kcal/mol) |
| --- | --- | --- |
| 1 | H20-N1-N2-C3 35°; N1-N2-C3-C4 -159°; C6-C7-C8-O9 -179°; C7-C8-O10-C11 -180°; C8-O10-C11-C12 127° | 0.00 |
| 2 | H20-N1-N2-C3 34°; N1-N2-C3-C4 -159°; C6-C7-C8-O9 179°; C7-C8-O10-C11 -180°; C8-O10-C11-C12 96° | 0.07 |
| 3 | H20-N1-N2-C3 34°; N1-N2-C3-C4 -159°; C6-C7-C8-O9 -2°; C7-C8-O10-C11 179°; C8-O10-C11-C12 58° | 0.31 |
| 4 | H20-N1-N2-C3 34°; N1-N2-C3-C4 -159°; C6-C7-C8-O9 -2°; C7-C8-O10-C11 -179°; C8-O10-C11-C12 -89° | 0.38 |
| 5 | H20-N1-N2-C3 -84°; N1-N2-C3-C4 25°; C6-C7-C8-O9 -179°; C7-C8-O10-C11 -180°; C8-O10-C11-C12 -62° | 0.43 |

COC(=O)[C@@]1(C(=O)N[C@@H]2C[C@@H]2SC)CCNCN1

| conformer | shape | ΔE (kcal/mol) |
| --- | --- | --- |
| 1 | C1-O2-C3-O4 0°; O2-C3-C5-C6 -44°; C3-C5-C6-O7 96°; C5-C6-N8-C9 -177°; C6-N8-C9-C10 -161°; C3 on C5 equatorial; C6 on C5 axial | 0.00 |
| 2 | C1-O2-C3-O4 1°; O2-C3-C5-C6 159°; C3-C5-C6-O7 94°; C5-C6-N8-C9 -180°; C6-N8-C9-C10 -165°; C3 on C5 equatorial; C6 on C5 axial | 2.35 |
| 3 | C1-O2-C3-O4 0°; O2-C3-C5-C6 159°; C3-C5-C6-O7 95°; C5-C6-N8-C9 -179°; C6-N8-C9-C10 -168°; C3 on C5 equatorial; C6 on C5 axial | 2.59 |
| 4 | C1-O2-C3-O4 1°; O2-C3-C5-C6 107°; C3-C5-C6-O7 -150°; C5-C6-N8-C9 174°; C6-N8-C9-C10 -120°; C3 on C5 axial; C6 on C5 equatorial; hydrogen bond N8-H···O4 2.08 Å | 2.84 |
| 5 | C1-O2-C3-O4 0°; O2-C3-C5-C6 85°; C3-C5-C6-O7 -116°; C5-C6-N8-C9 -175°; C6-N8-C9-C10 -139°; C3 on C5 equatorial; C6 on C5 axial | 3.61 |

COC(=O)[C@@]1(C(=O)N[C@@H]2C[C@H]2SC)CCNCN1

| conformer | shape | ΔE (kcal/mol) |
| --- | --- | --- |
| 1 | C1-O2-C3-O4 4°; O2-C3-C5-C6 72°; C3-C5-C6-O7 34°; C5-C6-N8-C9 -177°; C6-N8-C9-C10 149°; C3 on C5 axial; C6 on C5 equatorial | 0.00 |
| 2 | C1-O2-C3-O4 -5°; O2-C3-C5-C6 -94°; C3-C5-C6-O7 41°; C5-C6-N8-C9 -175°; C6-N8-C9-C10 -67°; C3 on C5 axial; C6 on C5 equatorial | 1.72 |
| 3 | C1-O2-C3-O4 5°; O2-C3-C5-C6 71°; C3-C5-C6-O7 35°; C5-C6-N8-C9 -178°; C6-N8-C9-C10 146°; C3 on C5 axial; C6 on C5 equatorial | 2.25 |
| 4 | C1-O2-C3-O4 -1°; O2-C3-C5-C6 87°; C3-C5-C6-O7 -127°; C5-C6-N8-C9 178°; C6-N8-C9-C10 146° | 4.92 |
| 5 | C1-O2-C3-O4 -3°; O2-C3-C5-C6 -84°; C3-C5-C6-O7 92°; C5-C6-N8-C9 175°; C6-N8-C9-C10 150° | 5.66 |

COC(=O)[C@@]1(C(=O)N[C@H]2C[C@@H]2SC)CCNCN1

| conformer | shape | ΔE (kcal/mol) |
| --- | --- | --- |
| 1 | C1-O2-C3-O4 -5°; O2-C3-C5-C6 -94°; C3-C5-C6-O7 41°; C5-C6-N8-C9 -175°; C6-N8-C9-C10 -151°; C3 on C5 axial; C6 on C5 equatorial | 0.00 |
| 2 | C1-O2-C3-O4 4°; O2-C3-C5-C6 70°; C3-C5-C6-O7 39°; C5-C6-N8-C9 -175°; C6-N8-C9-C10 -148°; C3 on C5 axial; C6 on C5 equatorial | 0.33 |
| 3 | C1-O2-C3-O4 -5°; O2-C3-C5-C6 -94°; C3-C5-C6-O7 40°; C5-C6-N8-C9 -175°; C6-N8-C9-C10 -36°; C3 on C5 axial; C6 on C5 equatorial; hydrogen bond N8-H···N18 2.11 Å | 2.90 |
| 4 | C1-O2-C3-O4 0°; O2-C3-C5-C6 168°; C3-C5-C6-O7 93°; C5-C6-N8-C9 173°; C6-N8-C9-C10 72°; C3 on C5 equatorial; C6 on C5 axial | 4.03 |
| 5 | C1-O2-C3-O4 1°; O2-C3-C5-C6 89°; C3-C5-C6-O7 -89°; C5-C6-N8-C9 -177°; C6-N8-C9-C10 71°; C3 on C5 axial; C6 on C5 equatorial | 5.32 |

COC(=O)[C@@]1(C(=O)N[C@H]2C[C@H]2SC)CCNCN1

| conformer | shape | ΔE (kcal/mol) |
| --- | --- | --- |
| 1 | C1-O2-C3-O4 1°; O2-C3-C5-C6 -45°; C3-C5-C6-O7 96°; C5-C6-N8-C9 180°; C6-N8-C9-C10 112°; C3 on C5 equatorial; C6 on C5 axial | 0.00 |
| 2 | C1-O2-C3-O4 0°; O2-C3-C5-C6 174°; C3-C5-C6-O7 93°; C5-C6-N8-C9 172°; C6-N8-C9-C10 146°; C3 on C5 equatorial; C6 on C5 axial | 1.41 |
| 3 | C1-O2-C3-O4 0°; O2-C3-C5-C6 114°; C3-C5-C6-O7 -149°; C5-C6-N8-C9 172°; C6-N8-C9-C10 -157°; C3 on C5 axial; C6 on C5 equatorial; hydrogen bond N8-H···O4 2.03 Å; hydrogen bond N18-H···O7 2.13 Å | 1.45 |
| 4 | C1-O2-C3-O4 -3°; O2-C3-C5-C6 -53°; C3-C5-C6-O7 91°; C5-C6-N8-C9 172°; C6-N8-C9-C10 -148°; hydrogen bond N18-H···O4 2.11 Å | 3.31 |
| 5 | C1-O2-C3-O4 1°; O2-C3-C5-C6 157°; C3-C5-C6-O7 94°; C5-C6-N8-C9 178°; C6-N8-C9-C10 101°; C3 on C5 equatorial; C6 on C5 axial | 3.61 |

C[C@@H](S)[P@@](CC=O)c1ccc(S(N)(=O)=O)cc1/C=N/O

| conformer | shape | ΔE (kcal/mol) |
| --- | --- | --- |
| 1 | C1-C2-S3-H25 -156°; C1-C2-P4-C5 -168°; C2-P4-C5-C6 -71°; P4-C5-C6-O7 96°; C2-P4-C8-C9 -81° | 0.00 |
| 2 | C1-C2-S3-H25 -63°; C1-C2-P4-C5 61°; C2-P4-C5-C6 52°; P4-C5-C6-O7 -95°; C2-P4-C8-C9 1° | 0.81 |
| 3 | C1-C2-S3-H25 48°; C1-C2-P4-C5 -45°; C2-P4-C5-C6 -76°; P4-C5-C6-O7 118°; C2-P4-C8-C9 -106° | 1.30 |
| 4 | C1-C2-S3-H25 71°; C1-C2-P4-C5 62°; C2-P4-C5-C6 49°; P4-C5-C6-O7 94°; C2-P4-C8-C9 -4° | 1.94 |
| 5 | C1-C2-S3-H25 -175°; C1-C2-P4-C5 74°; C2-P4-C5-C6 -104°; P4-C5-C6-O7 107°; C2-P4-C8-C9 128° | 3.05 |